Relaxed molecules, calculated positions (bohr). Atoms in the order of the SMILES, hydrogens last

# NC(=O)/C=C/C=C\C=C\c1ccccc1

Bonds of each atom but hydrogen, with their lengths:
N1: C2 2.579, H16 1.891, H17 1.896
C2: N1 2.579, O3 2.301, C4 2.802
O3: C2 2.301
C4: C2 2.802, C5 2.537, H18 2.049
C5: C4 2.537, C6 2.727, H19 2.046
C6: C5 2.727, C7 2.557, H20 2.046
C7: C6 2.557, C8 2.728, H21 2.049
C8: C7 2.728, C9 2.546, H22 2.043
C9: C8 2.546, C10 2.761, H23 2.052
C10: C9 2.761, C11 2.647, C15 2.644
C11: C10 2.647, C12 2.620, H24 2.042
C12: C11 2.620, C13 2.634, H25 2.042
C13: C12 2.634, C14 2.626, H26 2.041
C14: C13 2.626, C15 2.626, H27 2.042
C15: C10 2.644, C14 2.626, H28 2.044

Double bonds: C2=O3, C4=C5, C6=C7, C8=C9
Aromatic bonds: C10:C11, C10:C15, C11:C12, C12:C13, C13:C14, C14:C15

C4=C5 E: C2 and C6 on opposite sides
C6=C7 Z: C5 and C8 on the same side
C8=C9 E: C7 and C10 on opposite sides

28
NC(=O)/C=C/C=C\C=C\c1ccccc1
N -6.743 -6.237 7.020
C -4.933 -4.981 5.680
O -2.688 -5.272 6.092
C -5.927 -3.222 3.738
C -4.324 -1.895 2.286
C -5.126 -0.148 0.352
C -3.561 1.191 -1.164
C -0.834 1.114 -1.135
C 0.573 2.524 -2.720
C 3.329 2.582 -2.877
C 4.895 1.170 -1.277
C 7.501 1.277 -1.522
C 8.606 2.795 -3.370
C 7.075 4.214 -4.964
C 4.463 4.108 -4.714
H -8.558 -6.198 6.489
H -6.171 -7.584 8.225
H -7.955 -3.030 3.516
H -2.329 -2.192 2.627
H -7.144 0.091 0.110
H -4.407 2.446 -2.545
H 0.081 -0.130 0.203
H -0.410 3.745 -4.045
H 4.079 -0.016 0.171
H 8.678 0.173 -0.271
H 10.637 2.869 -3.558
H 7.914 5.402 -6.397
H 3.277 5.215 -5.958

# CCCCN=[N+]=[N-]

Bonds of each atom but hydrogen, with their lengths:
C1: C2 2.875, H8 2.060, H9 2.057, H10 2.060
C2: C1 2.875, C3 2.876, H11 2.065, H12 2.061
C3: C2 2.876, C4 2.872, H13 2.065, H14 2.069
C4: C3 2.872, N5 2.795, H15 2.053, H16 2.063
N5: C4 2.795, N6 2.325
N6: N5 2.325, N7 2.148
N7: N6 2.148

Double bonds: N5=N6, N6=N7

16
CCCCN=[N+]=[N-]
C -1.002 0.623 4.087
C -1.448 0.510 1.249
C 0.990 0.834 -0.241
C 0.614 0.719 -3.086
N -0.391 -1.739 -3.958
N 1.015 -3.538 -3.517
N 2.160 -5.328 -3.202
H 0.282 -0.873 4.686
H -2.759 0.402 5.133
H -0.163 2.424 4.632
H -2.777 1.988 0.689
H -2.326 -1.285 0.745
H 1.850 2.655 0.216
H 2.355 -0.612 0.329
H -0.782 2.099 -3.687
H 2.380 1.122 -4.074